**Geometry, calculated (gas phase, Å, at the energy minimum)**

24
C10H10FNO2
H -2.5336 -0.7277 3.1599
H 0.7306 2.1441 -2.3767
C 2.2330 0.6653 -1.7859
H -1.6337 -2.2216 3.1980
H 0.0140 -0.5973 -2.4936
H -3.4160 -2.2809 3.0712
C 1.5333 2.0134 -1.6512
C 0.0054 -0.5242 -1.4107
C -2.4207 -1.7264 1.2836
O -3.2265 -2.2369 0.5388
N 2.5102 2.1804 1.7098
F 2.3114 3.1353 -1.6651
H -0.0808 1.8476 -0.0745
H 3.2248 0.7159 -1.3420
O -0.4277 -0.4363 1.4510
H 2.2840 0.2127 -2.7728
H -1.8763 -1.4675 -1.3217
H 1.6019 -0.5370 0.0125
C 0.9471 1.5714 -0.2905
C 1.8056 1.9212 0.8306
C 1.2061 0.0996 -0.7736
C -2.5191 -1.7470 2.7769
C -1.0687 -1.0121 -0.7689
C -1.2042 -0.9920 0.6950

Structure: CC(=O)C(=O)/C=C\[C@H]1C[C@H](F)[C@@H]1C#N